Conformers (computed, gas phase, atoms numbered as in the SMILES, hydrogens last, machine-learned potential, ±0.1 kcal/mol)

CC(=O)CC[C@H](CC=O)c1ccc(F)cc1

conformer: shape | relative energy (kcal/mol)
1: C1-C2-C4-C5 -163°; C2-C4-C5-C6 66°; C4-C5-C6-C7 180°; C5-C6-C7-C8 167°; C6-C7-C8-O9 -8° | 0.00
2: C1-C2-C4-C5 138°; C2-C4-C5-C6 -91°; C4-C5-C6-C7 177°; C5-C6-C7-C8 164°; C6-C7-C8-O9 -11° | 0.13
3: C1-C2-C4-C5 -169°; C2-C4-C5-C6 64°; C4-C5-C6-C7 178°; C5-C6-C7-C8 177°; C6-C7-C8-O9 130° | 0.31
4: C1-C2-C4-C5 -175°; C2-C4-C5-C6 -177°; C4-C5-C6-C7 -173°; C5-C6-C7-C8 73°; C6-C7-C8-O9 7° | 0.53
5: C1-C2-C4-C5 164°; C2-C4-C5-C6 -67°; C4-C5-C6-C7 -65°; C5-C6-C7-C8 88°; C6-C7-C8-O9 1° | 0.67

CC(C)[C@H](O)C(=O)CP(C)C

1: C1-C2-C4-O5 -60°; C2-C4-O5-H20 -112°; C2-C4-C6-O7 110°; C4-C6-C8-P9 -102°; C6-C8-P9-C10 -61°; hydrogen bond O5-H···O7 1.98 Å | 0.00
2: C1-C2-C4-O5 65°; C2-C4-O5-H20 -126°; C2-C4-C6-O7 125°; C4-C6-C8-P9 -67°; C6-C8-P9-C10 -169°; hydrogen bond O5-H···O7 1.96 Å | 0.38
3: C1-C2-C4-O5 -56°; C2-C4-O5-H20 -121°; C2-C4-C6-O7 119°; C4-C6-C8-P9 161°; C6-C8-P9-C10 178°; hydrogen bond O5-H···O7 1.96 Å | 1.84
4: C1-C2-C4-O5 65°; C2-C4-O5-H20 -127°; C2-C4-C6-O7 124°; C4-C6-C8-P9 -69°; C6-C8-P9-C10 -167°; hydrogen bond O5-H···O7 1.96 Å | 1.86
5: C1-C2-C4-O5 75°; C2-C4-O5-H20 -124°; C2-C4-C6-O7 118°; C4-C6-C8-P9 -64°; C6-C8-P9-C10 -165°; hydrogen bond O5-H···O7 1.94 Å | 2.61

C[C@H]1C[C@@](C)([N+](=O)[O-])O[C@H](C(N)=O)N1

1: C3-C4-N6-O7 -56°; O9-C10-C11-N12 65°; C10-C11-N12-H25 -171° | 0.00
2: C3-C4-N6-O7 -49°; O9-C10-C11-N12 14°; C10-C11-N12-H25 -6°; C1 on C2 axial; C5 on C4 equatorial; N6 on C4 axial; C11 on C10 equatorial | 0.55
3: C3-C4-N6-O7 -67°; O9-C10-C11-N12 -179°; C10-C11-N12-H25 17° | 1.42
4: C3-C4-N6-O7 -45°; O9-C10-C11-N12 18°; C10-C11-N12-H25 178° | 1.76
5: C3-C4-N6-O7 -58°; O9-C10-C11-N12 14°; C10-C11-N12-H25 177° | 4.16

O=CC/C=C/C(=O)CF

1: O1-C2-C3-C4 -1°; C2-C3-C4-C5 -126°; C4-C5-C6-O7 4°; C5-C6-C8-F9 0° | 0.00
2: O1-C2-C3-C4 130°; C2-C3-C4-C5 -121°; C4-C5-C6-O7 4°; C5-C6-C8-F9 -4° | 0.26
3: O1-C2-C3-C4 2°; C2-C3-C4-C5 124°; C4-C5-C6-O7 168°; C5-C6-C8-F9 -43° | 0.69
4: O1-C2-C3-C4 -121°; C2-C3-C4-C5 17°; C4-C5-C6-O7 1°; C5-C6-C8-F9 -6° | 0.76
5: O1-C2-C3-C4 -3°; C2-C3-C4-C5 -128°; C4-C5-C6-O7 171°; C5-C6-C8-F9 -34° | 1.34

16
O=CC/C=C/C(=O)CF conformer 1, 0.00 kcal/mol
O -2.88 1.55 0.57
C -2.97 0.36 0.76
C -1.78 -0.57 0.88
C -0.47 0.11 0.71
C 0.45 -0.28 -0.17
C 1.74 0.45 -0.27
O 2.06 1.36 0.47
C 2.72 0.04 -1.35
F 2.26 -1.00 -2.12
H -3.95 -0.12 0.87
H -1.85 -1.03 1.88
H -1.92 -1.38 0.17
H -0.26 0.97 1.34
H 0.29 -1.11 -0.84
H 2.90 0.90 -2.00
H 3.66 -0.26 -0.88

16
O=CC/C=C/C(=O)CF conformer 2, 0.26 kcal/mol
O 2.41 0.52 -2.98
C 1.54 -0.22 -2.61
C 1.49 -0.83 -1.22
C 0.15 -0.63 -0.59
C -0.05 0.02 0.56
C -1.42 0.17 1.09
O -2.40 -0.32 0.57
C -1.62 1.00 2.35
F -0.43 1.44 2.89
H 0.71 -0.50 -3.28
H 2.29 -0.42 -0.62
H 1.66 -1.91 -1.35
H -0.72 -1.03 -1.10
H 0.77 0.45 1.12
H -2.24 1.86 2.10
H -2.14 0.39 3.09

16
O=CC/C=C/C(=O)CF conformer 3, 0.69 kcal/mol
O 2.08 -0.61 2.02
C 1.20 0.02 2.57
C 0.02 0.62 1.85
C 0.01 0.32 0.39
C -1.02 -0.28 -0.23
C -1.03 -0.65 -1.66
O -1.90 -1.37 -2.11
C 0.09 -0.21 -2.59
F 0.46 1.11 -2.38
H 1.23 0.21 3.65
H 0.06 1.70 2.02
H -0.89 0.27 2.34
H 0.89 0.60 -0.17
H -1.91 -0.58 0.31
H -0.26 -0.31 -3.61
H 0.97 -0.83 -2.42

16
O=CC/C=C/C(=O)CF conformer 4, 0.76 kcal/mol
O -0.24 0.52 3.40
C -0.43 -0.31 2.55
C 0.66 -1.08 1.85
C 0.65 -0.89 0.36
C 0.03 0.10 -0.28
C 0.13 0.18 -1.76
O 0.74 -0.62 -2.44
C -0.56 1.33 -2.47
F -1.32 2.10 -1.61
H -1.46 -0.55 2.23
H 1.62 -0.79 2.27
H 0.51 -2.14 2.07
H 1.22 -1.60 -0.23
H -0.54 0.86 0.23
H 0.20 1.96 -2.92
H -1.21 0.93 -3.25

O=CC/C=C\C(=O)CF

1: O1-C2-C3-C4 1°; C2-C3-C4-C5 178°; C4-C5-C6-O7 1°; C5-C6-C8-F9 1° | 0.00
2: O1-C2-C3-C4 119°; C2-C3-C4-C5 86°; C4-C5-C6-O7 -17°; C5-C6-C8-F9 -3° | 0.70
3: O1-C2-C3-C4 -8°; C2-C3-C4-C5 -72°; C4-C5-C6-O7 0°; C5-C6-C8-F9 6° | 0.93
4: O1-C2-C3-C4 0°; C2-C3-C4-C5 -179°; C4-C5-C6-O7 0°; C5-C6-C8-F9 178° | 1.39
5: O1-C2-C3-C4 -117°; C2-C3-C4-C5 -85°; C4-C5-C6-O7 16°; C5-C6-C8-F9 -179° | 2.24

16
O=CC/C=C\C(=O)CF conformer 1, 0.00 kcal/mol
O -2.16 -0.36 -2.99
C -2.13 -1.04 -1.99
C -1.20 -0.83 -0.83
C -0.29 0.34 -1.01
C 0.62 0.79 -0.13
C 0.85 0.15 1.18
O 0.27 -0.84 1.57
C 1.90 0.75 2.10
F 2.49 1.88 1.58
H -2.83 -1.89 -1.88
H -0.63 -1.75 -0.68
H -1.79 -0.74 0.08
H -0.40 0.87 -1.95
H 1.22 1.65 -0.37
H 1.42 1.01 3.04
H 2.67 0.00 2.29

16
O=CC/C=C\C(=O)CF conformer 2, 0.70 kcal/mol
O 1.74 3.28 -0.39
C 1.01 2.34 -0.18
C 0.69 1.28 -1.22
C 1.15 -0.06 -0.74
C 0.48 -0.91 0.05
C -0.89 -0.67 0.55
O -1.44 0.41 0.55
C -1.67 -1.85 1.10
F -0.98 -3.04 1.00
H 0.54 2.18 0.80
H -0.39 1.29 -1.35
H 1.19 1.56 -2.14
H 2.15 -0.35 -1.05
H 0.93 -1.86 0.31
H -1.89 -1.66 2.15
H -2.61 -1.93 0.55

16
O=CC/C=C\C(=O)CF conformer 3, 0.93 kcal/mol
O -2.49 0.58 -0.28
C -1.92 0.46 -1.34
C -0.85 -0.57 -1.63
C -0.40 -1.34 -0.43
C 0.35 -0.86 0.57
C 0.85 0.52 0.62
O 0.64 1.36 -0.23
C 1.68 0.94 1.82
F 1.97 -0.11 2.67
H -2.17 1.10 -2.19
H -0.02 -0.03 -2.09
H -1.26 -1.24 -2.39
H -0.74 -2.37 -0.35
H 0.60 -1.51 1.40
H 2.62 1.37 1.46
H 1.13 1.70 2.38

16
O=CC/C=C\C(=O)CF conformer 4, 1.39 kcal/mol
O -1.42 -2.05 -2.73
C -2.01 -1.40 -1.91
C -1.34 -0.58 -0.83
C 0.15 -0.65 -0.87
C 0.99 -0.04 -0.03
C 0.56 0.82 1.09
O -0.60 1.06 1.36
C 1.70 1.39 1.91
F 1.24 2.20 2.91
H -3.11 -1.37 -1.90
H -1.73 -0.91 0.14
H -1.70 0.45 -0.92
H 0.56 -1.26 -1.67
H 2.06 -0.17 -0.16
H 2.27 0.57 2.35
H 2.36 1.96 1.26

C[Si](C)(C)ONc1nn(Cc2ccno2)nc1CN

1: C1-Si2-O5-N6 -64°; Si2-O5-N6-C7 -118°; O5-N6-C7-N8 35°; N8-N9-C10-C11 -73°; N9-C10-C11-C12 102°; hydrogen bond N6-H···N19 2.28 Å | 0.00
2: C1-Si2-O5-N6 -60°; Si2-O5-N6-C7 149°; O5-N6-C7-N8 125°; N8-N9-C10-C11 -79°; N9-C10-C11-C12 1° | 0.79
3: C1-Si2-O5-N6 -63°; Si2-O5-N6-C7 147°; O5-N6-C7-N8 132°; N8-N9-C10-C11 -88°; N9-C10-C11-C12 -11° | 1.04
4: C1-Si2-O5-N6 -58°; Si2-O5-N6-C7 -148°; O5-N6-C7-N8 -121°; N8-N9-C10-C11 -85°; N9-C10-C11-C12 3° | 1.44
5: C1-Si2-O5-N6 -178°; Si2-O5-N6-C7 -145°; O5-N6-C7-N8 -129°; N8-N9-C10-C11 93°; N9-C10-C11-C12 97° | 2.30